# Computed proton affinities (isolated molecules, 298.15 K, ±0.02 eV)

## CCC=Cc1cccc(CO)c1

ion formed: atom; proton affinity (eV)
CCC=Cc1cccc(C[OH2+])c1: O; 8.390

## CCC=Cc1cccc(O)c1

CCC=Cc1cccc([OH2+])c1: O; 7.849

## CCC=Cc1cccc(S)c1

CCC=Cc1cccc([SH2+])c1: S; 8.323

## CCC=Cc1cccc(SC)c1

CCC=Cc1cccc([SH+]C)c1: S; 8.842

## CCCC=Cc1cccc(C#N)c1

CCCC=Cc1cccc(C#[NH+])c1: N; 8.555